Ladder of single atoms of S and Zn, Zn9S8, computed

Start (Å):
Zn -0.01 0.07 0.04
Zn 0.01 2.18 0.03
Zn -0.00 4.14 -0.08
Zn -0.04 6.20 -0.03
Zn 0.01 8.12 -0.07
Zn 0.01 10.22 -0.03
Zn -0.05 12.36 -0.08
S 4.30 0.01 0.05
S 4.22 2.07 -0.05
S 4.29 4.03 -0.09
S 4.28 6.09 0.06
S 4.38 8.21 0.02
S 4.23 10.21 0.01
S 4.20 12.27 -0.14
Zn 2.17 2.31 -0.03
S 2.23 6.43 -0.00
Zn 2.16 10.48 0.03

Relaxed: Zn9S8
Energy released: 20.4 eV, ±2%

Relaxed positions (Å):
Zn (2.92, 2.81, -1.43); Zn (0.60, 3.31, -1.71); Zn (-0.94, 4.99, -0.83); Zn (-0.57, 6.74, 0.87); Zn (-2.36, 8.86, 0.19); Zn (1.87, 8.06, -0.13); Zn (-0.17, 8.94, -1.34); S (4.99, 2.97, -0.68); S (5.46, 4.64, -1.90); S (1.98, 5.65, -0.70); S (1.34, 4.60, 0.99); S (4.62, 6.41, 1.87); S (4.78, 8.45, 1.41); S (4.09, 8.49, -0.55); Zn (4.42, 6.01, -0.53); S (0.98, 8.13, 2.00); Zn (2.36, 6.35, 2.11)

Heated to 2200 K, 1.5 ps at each temperature: Zn6S8 and 3 Zn

* * *

Wheel of single atoms of H, O and Si, Si5H18O4

Start (Å):
H (4.20, 0.02, 0.08); H (3.85, 1.40, -0.03); H (3.11, 2.77, -0.04); H (2.12, 3.63, -0.08); H (0.68, 3.94, -0.09); H (-0.71, 4.00, 0.07); H (-2.16, 3.56, 0.02); H (-3.12, 2.51, -0.06); H (-3.78, 1.47, -0.07); H (-4.29, -0.05, 0.03); H (-3.91, -1.44, -0.02); H (-3.16, -2.72, -0.04); H (-2.08, -3.59, -0.03); H (-0.59, -4.09, 0.06); H (0.75, -4.08, -0.04); H (2.15, -3.59, -0.03); H (3.20, -2.69, -0.08); H (3.84, -1.40, -0.04); Si (-2.81, 0.08, 0.00); Si (-1.40, 0.00, 0.09); Si (-0.08, -0.07, -0.13); Si (1.38, -0.03, 0.05); Si (2.76, 0.03, 0.00); O (0.12, -2.83, 0.09); O (0.08, -1.44, 0.10); O (-0.17, 1.40, -0.06); O (-0.03, 2.77, 0.05)

Relaxed: Si5H4O2, 2 H2O and 5 H2 (hydrogen)
Energy released: 9843 kJ/mol, ±2%

Relaxed positions (Å):
H 7.09 0.77 -0.20
H 7.72 1.02 0.11
H 2.60 3.24 0.08
H 1.99 3.57 -0.20
H -0.38 3.52 1.02
H -0.29 5.04 1.00
H -3.15 3.32 0.74
H -3.87 3.17 0.88
H -4.13 1.76 -1.89
H -5.50 1.12 -0.01
H -5.09 -0.46 -1.77
H -2.80 -4.18 -0.71
H -2.07 -4.09 -0.62
H 0.54 -3.16 0.80
H 0.18 -4.61 1.11
H 2.93 -4.28 -0.62
H 3.61 -4.24 -0.91
H 3.68 -1.31 0.65
Si -4.52 0.66 -1.00
Si -2.70 -0.26 0.16
Si -0.52 -0.27 -0.21
Si 1.69 -0.39 -0.40
Si 3.94 -0.36 -0.52
O 0.51 -4.04 0.41
O 0.63 -1.12 0.70
O -1.45 0.83 0.66
O -0.70 4.30 0.56